A distorted molecule: calculated positions (Å), relaxed positions (Å), forces (eV/Å, ±0.009) and work on the way back, half of force times distance (eV); atoms in the order of the SMILES, hydrogens last

## C#CC[C@H]1CC[C@@H]1C(C)C

{"atoms": ["C", "C", "C", "C", "C", "C", "C", "C", "C", "C", "H", "H", "H", "H", "H", "H", "H", "H", "H", "H", "H", "H", "H", "H", "H", "H"],
 "positions": [[1.793, -1.108, -2.963], [0.774, -0.626, -2.564], [-0.495, 0.104, -2.246], [-1.068, -0.358, -0.811], [-1.215, -1.807, -0.505], [-0.738, -1.486, 0.927], [-0.016, -0.242, 0.387], [-0.023, 0.958, 1.316], [0.459, 2.259, 0.402], [0.772, 0.763, 2.525], [2.723, -1.653, -3.149], [-0.446, 1.154, -2.284], [-1.261, -0.215, -2.99], [-1.886, 0.219, -0.66], [-0.511, -2.4, -1.027], [-2.11, -2.212, -0.622], [-1.425, -1.353, 1.672], [-0.035, -2.263, 1.387], [0.944, -0.436, 0.049], [-1.014, 1.162, 1.603], [-0.144, 2.454, -0.368], [1.403, 2.133, 0.134], [0.461, 3.174, 1.112], [1.906, 0.579, 2.191], [0.808, 1.647, 3.222], [0.534, -0.006, 3.073]],
 "relaxed_positions": [[1.791, -1.154, -2.858], [0.752, -0.606, -2.586], [-0.504, 0.048, -2.219], [-0.99, -0.331, -0.824], [-1.201, -1.824, -0.495], [-0.674, -1.542, 0.927], [-0.029, -0.244, 0.388], [-0.04, 0.991, 1.266], [0.431, 2.221, 0.5], [0.814, 0.763, 2.507], [2.705, -1.631, -3.112], [-0.368, 1.129, -2.29], [-1.267, -0.222, -2.953], [-1.899, 0.234, -0.605], [-0.502, -2.442, -1.059], [-2.206, -2.227, -0.6], [-1.486, -1.309, 1.618], [-0.022, -2.284, 1.383], [0.991, -0.451, 0.05], [-1.075, 1.159, 1.586], [-0.214, 2.433, -0.353], [1.446, 2.072, 0.125], [0.436, 3.103, 1.14], [1.853, 0.584, 2.224], [0.791, 1.631, 3.166], [0.466, -0.101, 3.073]],
 "forces": [[2.128, -1.417, -0.186], [-2.01, 1.854, 0.175], [-0.901, -3.35, 0.791], [4.837, 0.859, -2.082], [2.367, 1.392, 1.512], [4.035, -2.878, -0.886], [-3.527, 0.623, 0.936], [0.53, 1.986, -3.528], [-1.969, -0.122, 7.342], [5.317, 4.423, -1.842], [-0.992, 0.653, 0.045], [0.551, 1.22, -0.059], [0.519, 0.239, 0.281], [-2.705, 1.577, 0.834], [0.91, -0.491, -0.435], [-4.09, -1.765, -0.469], [-2.24, 0.905, 1.453], [-0.763, 0.774, -0.666], [1.871, -0.607, -0.709], [-1.588, 0.258, 0.243], [-2.432, 0.523, -2.952], [4.146, -0.736, -1.408], [-0.12, -1.28, -1.138], [-2.138, 0.395, 0.811], [-0.133, -0.627, -0.873], [-1.599, -4.409, 2.807]],
 "work": [[0.021], [0.039], [0.109], [0.214], [0.012], [0.21], [0.023], [0.116], [0.39], [0.128], [0.017], [0.006], [0.003], [0.052], [0.021], [0.204], [0.049], [-0.012], [0.048], [0.046], [0.057], [0.118], [0.031], [0.071], [0.031], [0.264]]}

Sum of the work: 2.268 eV. Energy above the relaxed shape: 2.241 eV